# Computed bonds broken and formed (isolated molecules, 298.15 K, bond dissociation enthalpies in kJ/mol, ±1.9 kJ/mol)

CCCCC(C)C + N -> CN + CCCCCC; broken C-C in CCCCC(C)C 367.8, N-H in N 448.6; formed C-N in CN 352.4, C-H in CCCCCC 412.8; ΔH 816.4 - 765.2 = 51.2 kJ/mol